Computed bond dissociation enthalpy by substituent (isolated molecules, 298.15 K, ±2 kJ/mol)

substituent,molecule,product,bond dissociation enthalpy (kJ/mol)
nitro,O=[N+]([O-])CCCN[N+](=O)[O-],[CH2]C[N+](=O)[O-] + [CH2]N[N+](=O)[O-],360.3
methoxy,COCCCN[N+](=O)[O-],[CH2]COC + [CH2]N[N+](=O)[O-],365.0
hydroxy,O=[N+]([O-])NCCCO,[CH2]N[N+](=O)[O-] + [CH2]CO,361.2
amino,NCCCN[N+](=O)[O-],[CH2]CN + [CH2]N[N+](=O)[O-],366.1
mercapto,O=[N+]([O-])NCCCS,[CH2]N[N+](=O)[O-] + [CH2]CS,351.0
H,CCCN[N+](=O)[O-],[CH2]C + [CH2]N[N+](=O)[O-],350.8
fluoro,O=[N+]([O-])NCCCF,[CH2]N[N+](=O)[O-] + [CH2]CF,356.8